Enthalpies of homolysis (computed, isolated molecules, 298.15 K, ±0.5 kcal/mol):

**Nc1cnccc1C(=O)O**

| bond | radicals formed | enthalpy of homolysis (kcal/mol) |
| --- | --- | --- |
| N-H | [NH]c1cnccc1C(=O)O + hydrogen atom ([H]) | 95.6 |
| C-H | Nc1[c]nccc1C(=O)O + hydrogen atom ([H]) | 106.1 |
| C-C | Nc1[c]ccnc1 + O=[C]O | 109.0 |
| C-N | amino radical ([NH2]) + O=C(O)c1[c]cncc1 | 109.3 |
| C-H | Nc1cn[c]cc1C(=O)O + hydrogen atom ([H]) | 109.6 |
| C-O | Nc1cnccc1[C]=O + hydroxyl radical ([OH]) | 110.0 |
| O-H | Nc1cnccc1C([O])=O + hydrogen atom ([H]) | 111.4 |
| C-H | Nc1cnc[c]c1C(=O)O + hydrogen atom ([H]) | 113.8 |

**C=CC(OC#N)c1ccc(Cl)cc1**

| bond | radicals formed | enthalpy of homolysis (kcal/mol) |
| --- | --- | --- |
| C-O | C=C[CH]c1ccc(Cl)cc1 + N#C[O] | 44.6 |
| C-H | C=C[C](OC#N)c1ccc(Cl)cc1 + hydrogen atom ([H]) | 82.7 |
| C-C | C=C[CH]OC#N + Clc1cc[c]cc1 | 89.6 |
| C-C | vinyl radical ([CH]=C) + N#CO[CH]c1ccc(Cl)cc1 | 90.2 |
| C-Cl | C=CC(OC#N)c1cc[c]cc1 + chlorine atom ([Cl]) | 96.8 |
| C-H | C=[C]C(OC#N)c1ccc(Cl)cc1 + hydrogen atom ([H]) | 109.5 |
| C-O | C=CC([O])c1ccc(Cl)cc1 + [C]#N | 110.2 |
| C-H | [CH]=CC(OC#N)c1ccc(Cl)cc1 + hydrogen atom ([H]) | 112.3 |
| C-H | C=CC(OC#N)c1[c]cc(Cl)cc1 + hydrogen atom ([H]) | 113.6 |
| C-H | C=CC(OC#N)c1c[c]c(Cl)cc1 + hydrogen atom ([H]) | 114.8 |

**O=C(CF)OCF**

| bond | radicals formed | enthalpy of homolysis (kcal/mol) |
| --- | --- | --- |
| C-C | O=[C]OCF + [CH2]F | 90.6 |
| C-H | O=C([CH]F)OCF + hydrogen atom ([H]) | 93.3 |
| C-O | O=[C]CF + [O]CF | 93.7 |
| C-O | [O]C(=O)CF + [CH2]F | 95.4 |
| C-H | O=C(CF)O[CH]F + hydrogen atom ([H]) | 102.0 |
| C-F | [CH2]C(=O)OCF + fluorine atom ([F]) | 103.7 |
| C-F | [CH2]OC(=O)CF + fluorine atom ([F]) | 115.0 |

**CC(=O)c1cc(CO)on1**

| bond | radicals formed | enthalpy of homolysis (kcal/mol) |
| --- | --- | --- |
| C-O | [CH2]c1cc(C(C)=O)no1 + hydroxyl radical ([OH]) | 79.8 |
| C-H | CC(=O)c1cc([CH]O)on1 + hydrogen atom ([H]) | 81.5 |
| C-C | methyl radical ([CH3]) + O=[C]c1cc(CO)on1 | 89.1 |
| C-H | [CH2]C(=O)c1cc(CO)on1 + hydrogen atom ([H]) | 95.9 |
| C-C | acetyl radical (C[C]=O) + OCc1c[c]no1 | 101.8 |
| O-H | CC(=O)c1cc(C[O])on1 + hydrogen atom ([H]) | 106.2 |
| C-C | CC(=O)c1c[c]on1 + [CH2]O | 107.1 |
| C-H | CC(=O)c1[c]c(CO)on1 + hydrogen atom ([H]) | 123.0 |

**OB(O)c1cccc(C=Cc2ccc(Cl)cc2)c1**

| bond | radicals formed | enthalpy of homolysis (kcal/mol) |
| --- | --- | --- |
| C-Cl | OB(O)c1cccc(C=Cc2cc[c]cc2)c1 + chlorine atom ([Cl]) | 97.3 |
| C-H | OB(O)c1cccc(C=[C]c2ccc(Cl)cc2)c1 + hydrogen atom ([H]) | 103.4 |
| C-H | OB(O)c1cccc([C]=Cc2ccc(Cl)cc2)c1 + hydrogen atom ([H]) | 103.8 |
| C-H | OB(O)c1[c]c(C=Cc2ccc(Cl)cc2)ccc1 + hydrogen atom ([H]) | 109.7 |
| C-H | OB(O)c1[c]ccc(C=Cc2ccc(Cl)cc2)c1 + hydrogen atom ([H]) | 110.7 |
| C-H | OB(O)c1cc[c]c(C=Cc2ccc(Cl)cc2)c1 + hydrogen atom ([H]) | 111.7 |
| C-H | OB(O)c1cccc(C=Cc2[c]cc(Cl)cc2)c1 + hydrogen atom ([H]) | 112.2 |
| C-H | OB(O)c1c[c]cc(C=Cc2ccc(Cl)cc2)c1 + hydrogen atom ([H]) | 112.5 |
| C-H | OB(O)c1cccc(C=Cc2c[c]c(Cl)cc2)c1 + hydrogen atom ([H]) | 114.2 |
| O-H | [O]B(O)c1cccc(C=Cc2ccc(Cl)cc2)c1 + hydrogen atom ([H]) | 115.2 |
| C-C | OB(O)c1c[c]ccc1 + [CH]=Cc1ccc(Cl)cc1 | 117.0 |
| C-B | O[B]O + Clc1ccc(C=Cc2c[c]ccc2)cc1 | 117.4 |
| C-C | [CH]=Cc1cccc(B(O)O)c1 + Clc1cc[c]cc1 | 117.7 |
| B-O | hydroxyl radical ([OH]) + O[B]c1cccc(C=Cc2ccc(Cl)cc2)c1 | 148.4 |

**C=CC1CC(c2ccccc2)C(=O)O1**

| bond | radicals formed | enthalpy of homolysis (kcal/mol) |
| --- | --- | --- |
| C-H | C=CC1C[C](c2ccccc2)C(=O)O1 + hydrogen atom ([H]) | 82.0 |
| C-H | C=C[C]1CC(c2ccccc2)C(=O)O1 + hydrogen atom ([H]) | 82.3 |
| C-C | C=CC1C[CH]C(=O)O1 + phenyl radical ([c]1ccccc1) | 97.2 |
| C-H | C=CC1[CH]C(c2ccccc2)C(=O)O1 + hydrogen atom ([H]) | 99.7 |
| C-C | vinyl radical ([CH]=C) + O=C1O[CH]CC1c1ccccc1 | 99.7 |
| C-H | C=[C]C1CC(c2ccccc2)C(=O)O1 + hydrogen atom ([H]) | 109.4 |
| C-H | [CH]=CC1CC(c2ccccc2)C(=O)O1 + hydrogen atom ([H]) | 111.8 |
| C-H | C=CC1CC(c2[c]cccc2)C(=O)O1 + hydrogen atom ([H]) | 112.4 |
| C-H | C=CC1CC(c2c[c]ccc2)C(=O)O1 + hydrogen atom ([H]) | 112.8 |
| C-H | C=CC1CC(c2cc[c]cc2)C(=O)O1 + hydrogen atom ([H]) | 113.0 |

**CSC1CCCC([N+](=O)[O-])C1**

| bond | radicals formed | enthalpy of homolysis (kcal/mol) |
| --- | --- | --- |
| C-N | CSC1C[CH]CCC1 + O=[N+][O-] | 62.4 |
| C-S | C[S] + O=[N+]([O-])C1C[CH]CCC1 | 72.0 |
| C-S | methyl radical ([CH3]) + O=[N+]([O-])C1CCCC([S])C1 | 74.1 |
| C-H | CS[C]1CCCC([N+](=O)[O-])C1 + hydrogen atom ([H]) | 92.2 |
| C-H | [CH2]SC1CCCC([N+](=O)[O-])C1 + hydrogen atom ([H]) | 93.6 |
| C-H | CSC1CCC[C]([N+](=O)[O-])C1 + hydrogen atom ([H]) | 94.2 |
| C-H | CSC1[CH]CCC([N+](=O)[O-])C1 + hydrogen atom ([H]) | 98.4 |
| C-H | CSC1C[CH]CC([N+](=O)[O-])C1 + hydrogen atom ([H]) | 99.1 |
| C-H | CSC1[CH]C([N+](=O)[O-])CCC1 + hydrogen atom ([H]) | 99.3 |
| C-H | CSC1CC[CH]C([N+](=O)[O-])C1 + hydrogen atom ([H]) | 99.7 |

**N#Cc1cccc2ccc(C3CC3)cc12**

| bond | radicals formed | enthalpy of homolysis (kcal/mol) |
| --- | --- | --- |
| C-H | N#Cc1cccc2ccc([C]3CC3)cc12 + hydrogen atom ([H]) | 96.7 |
| C-H | N#Cc1cccc2ccc(C3[CH]C3)cc12 + hydrogen atom ([H]) | 108.4 |
| C-H | N#Cc1cccc2c[c]c(C3CC3)cc12 + hydrogen atom ([H]) | 112.3 |
| C-H | N#Cc1cc[c]c2ccc(C3CC3)cc12 + hydrogen atom ([H]) | 113.2 |
| C-H | N#Cc1cccc2[c]cc(C3CC3)cc12 + hydrogen atom ([H]) | 113.2 |
| C-H | N#Cc1c[c]cc2ccc(C3CC3)cc12 + hydrogen atom ([H]) | 113.6 |
| C-H | N#Cc1cccc2ccc(C3CC3)[c]c12 + hydrogen atom ([H]) | 113.8 |
| C-C | N#Cc1cccc2cc[c]cc12 + [CH]1CC1 | 113.8 |
| C-H | N#Cc1[c]ccc2ccc(C3CC3)cc12 + hydrogen atom ([H]) | 114.3 |
| C-C | [C]#N + [c]1cccc2ccc(C3CC3)cc12 | 135.2 |